Geometry, computed (gas phase, Å, at the energy minimum):

CC[C@@](O)(C#N)CC#N, C6H8N2O

Rotational constants (GHz): 2.680, 1.186, 1.001

17
C6H8N2O
N -2.3024 -1.4272 0.0174
C -0.0563 0.7145 1.5353
H 1.8760 -1.6704 -1.9674
O -0.3767 1.2571 -0.8100
H 1.2134 -1.3607 0.4122
C 0.9531 -1.1489 -1.7232
H 0.1317 -1.8591 -1.8064
N -2.0541 2.3049 2.0995
H -0.0017 -0.1151 2.2385
H -1.1788 1.7441 -0.5919
C 1.0376 -0.5711 -0.3199
H 1.8635 0.1382 -0.2496
H 0.8722 1.2817 1.5849
C -1.3933 -0.7135 0.0438
C -1.1656 1.5938 1.8958
C -0.2182 0.1909 0.0950
H 0.7996 -0.3591 -2.4539

CC(=O)NNC(=O)NOC(F)(F)F, C4H6F3N3O3

Rotational constants (GHz): 1.511, 0.397, 0.338

19
C4H6F3N3O3
C -0.0230 -1.1827 -0.8657
C 0.6652 1.1409 -3.1646
F 1.8468 1.0727 -2.5756
O -0.1880 -2.3463 -0.5598
H 0.0663 0.7702 -0.1487
C -0.2896 0.3971 2.1919
N 0.2150 -0.5507 1.3522
F 0.3217 2.4036 -3.3097
O -0.3236 0.5668 -2.4072
N -0.0217 -0.8057 -2.2207
H 0.0979 -1.5417 1.4987
F 0.7640 0.5734 -4.3565
H -0.7066 -1.3472 -2.7322
H -0.2033 -1.0834 3.7704
H -1.5645 0.0561 3.8429
N 0.2918 -0.2026 0.0103
O -0.4936 1.5321 1.7974
H 0.0538 0.5999 4.2697
C -0.5085 -0.0527 3.6071

CC(=O)C1=C[C@@H]1C, C6H8O

Rotational constants (GHz): 5.198, 1.747, 1.422

15
C6H8O
H 0.9493 -0.6259 -2.7053
C -1.8483 -0.1658 1.8176
C 1.0054 0.8439 0.4589
H 2.0879 0.7024 -2.4861
C -1.0902 -0.7957 0.6807
C 1.1738 0.2512 -2.0992
H -1.2126 -0.1105 2.7008
H 2.1190 -0.8519 -0.4552
H -2.7376 -0.7493 2.0324
H -2.1251 0.8541 1.5519
H 1.3016 1.7361 0.9800
C 1.3293 -0.1301 -0.6472
O -1.4720 -1.7931 0.1050
C 0.1588 -0.1314 0.2883
H 0.3607 0.9659 -2.2228

NC(=O)[C@@H]1CC[C@@H]2CNC[C@@H]2[C@@H]1C(=O)O, C10H16N2O3

Rotational constants (GHz): 0.973, 0.542, 0.450

31
C10H16N2O3
C -0.6962 -1.7041 -0.3507
H -1.7084 -0.8919 1.3466
H 1.4152 -3.1734 2.5996
C -1.5111 -0.8367 -1.3028
H 0.9111 0.0085 -2.0978
H 3.0327 1.2352 1.1523
H 1.2828 2.6944 -1.9504
C 0.2615 0.8859 -2.0929
C -1.0447 0.6135 -1.3306
H -1.4833 -1.2520 -2.3123
H 1.5357 -2.4373 1.0424
H 0.0512 1.1542 -3.1303
O 2.1030 1.2980 1.4058
H -1.8297 1.2140 -1.7971
H -1.7360 1.4913 0.5336
N 0.9727 -2.6947 1.8350
C -0.0179 0.3313 1.0281
H -2.5569 -0.8586 -0.9849
C -0.0327 2.5026 -0.3595
N 0.9130 1.9773 -1.3467
O 2.0869 -0.5522 0.1590
C 1.4766 0.2899 0.7745
H 0.3169 -1.8321 -0.7273
H -0.1274 0.7681 2.0225
C -0.1157 -1.9424 2.1470
H -1.1456 -2.6951 -0.2803
H -0.7442 3.2267 -0.7753
C -0.7908 1.2472 0.0466
C -0.6742 -1.0627 1.0368
O -0.6443 -1.9784 3.2443
H 0.5000 2.9736 0.4650

NC(=O)[C@@H]1CC[C@@H]2CNC[C@@H]2[C@H]1C(=O)O, C10H16N2O3

Rotational constants (GHz): 0.848, 0.547, 0.409

31
C10H16N2O3
H -3.3858 0.9498 1.0153
C 1.2486 0.0492 -1.4678
H 0.5677 1.9029 -0.5411
N -3.4735 -0.0487 1.0886
H -0.6087 -2.0285 -0.8356
C -1.3980 -0.1548 -0.1864
C 2.1910 -1.0191 -0.8922
H 2.7014 -0.9406 1.0955
C -0.9902 -1.1172 -1.2966
C -0.1689 0.2564 0.6380
H 1.6340 -1.9071 -0.5855
H 2.9084 1.6879 -0.0627
H -0.1746 1.7744 3.4524
H 1.8326 0.6787 -2.1440
H -1.8746 -1.4070 -1.8651
C -2.4194 -0.8265 0.7205
H 0.2417 -0.6320 1.1230
O -2.3006 -1.9851 1.0749
C 0.0401 -0.4863 -2.2217
C 0.9143 0.9103 -0.2445
H -1.8336 0.7494 -0.6190
H 2.2426 1.2101 1.4977
H -4.0772 -0.4186 1.8019
H -0.4280 0.3376 -2.7671
C -0.5597 1.2458 1.7059
O 0.1257 1.0796 2.8512
O -1.3783 2.1232 1.5693
H 2.9198 -1.3317 -1.6402
C 2.2815 0.9495 0.4421
H 0.3638 -1.2109 -2.9717
N 2.8580 -0.3908 0.2649

NC(=O)[C@@H]1CC[C@@H]2CNC[C@H]2[C@@H]1C(=O)O, C10H16N2O3

Rotational constants (GHz): 0.854, 0.550, 0.409

31
C10H16N2O3
C 2.1511 1.5656 -1.2234
N 1.1939 2.6800 -1.3783
H 0.8489 0.1316 -2.1101
H -4.0141 -0.0635 0.8744
O -3.2735 -0.4949 0.4286
H -1.3299 -2.2157 0.1738
H -1.3025 -1.5433 3.5924
H 1.4989 3.4854 -0.8553
H 2.6250 -1.3307 -1.1748
C -1.0204 -0.1254 -0.2293
H -1.3491 -0.3174 -1.2572
C 1.2580 0.3425 -1.1124
H -2.2733 -1.8440 2.1903
H 2.7552 1.6583 -0.3144
C -0.2886 -1.4010 1.8380
H -0.5803 2.9554 -0.2255
C 0.1137 0.8786 -0.2572
N -1.3701 -1.7098 2.6044
H -0.8112 2.1200 -1.7606
O -2.3361 1.4297 1.0827
H 2.8263 1.5151 -2.0776
H 0.4858 1.0272 0.7612
C -2.2372 0.3835 0.5018
H 1.0953 -2.8708 0.0849
O 0.7802 -1.0901 2.3290
H 0.4043 -2.2720 -1.4146
C -0.5317 -1.4893 0.3356
C -0.1349 2.2344 -0.9063
C 1.8347 -0.9323 -0.5359
H 2.2615 -0.7323 0.4460
C 0.7201 -1.9749 -0.4104